Geometry and vibrations, calculated (gas phase, Å, at the energy minimum)

C[Si](C)(CC=O)[C@H]1CN[C@H](C(F)(F)F)[C@@H]1OC(=O)c1cncnc1, C14H18F3N3O3Si

42
C[Si](C)(CC=O)[C@H]1CN[C@H](C(F)(F)F)[C@@H]1OC(=O)c1cncnc1
C -0.7458 1.6882 2.9136
C 1.9651 -3.4890 -0.1546
H 0.1384 -1.0145 -2.7049
H -1.4610 2.2238 -3.4737
H 4.4769 -1.2313 0.4328
H 2.5315 -3.4441 0.7765
Si 1.3541 -1.8084 -0.7009
C -0.9191 1.3579 -0.9889
N -0.1601 -0.6873 2.9257
H 2.4471 0.3097 -1.2417
N -4.3625 2.8439 -1.0864
C -2.2796 2.3932 -2.7867
H 1.1941 0.9437 2.6640
C 0.2413 -1.1104 0.6597
C 2.8454 -0.6593 -0.9382
H 1.0384 0.9430 0.4269
H 1.6261 -1.6394 2.2599
H 0.1220 -0.7680 3.8938
C 0.4593 -1.9815 -2.3223
H 2.6108 -3.9265 -0.9179
N -3.3745 2.9832 -3.2615
H 1.1293 -4.1740 -0.0011
C 0.1920 0.4197 0.8574
C -4.3562 3.1754 -2.3777
H -0.4195 -2.6185 -2.2066
H -0.7880 -1.4065 0.4321
H 0.1665 -2.6462 2.2203
F -0.5624 1.8259 4.2371
H 1.1085 -2.4467 -3.0660
O 0.0574 1.1969 -1.6835
F -0.4745 2.8725 2.3513
F -2.0371 1.4338 2.7275
H 3.4665 -1.0712 -1.7355
C 0.5461 -1.6377 2.0680
C 0.1848 0.6167 2.3851
C -3.2583 2.2525 -0.6296
H -3.2382 1.9775 0.4164
H -5.2495 3.6561 -2.7528
C -2.1686 2.0004 -1.4575
O 3.3389 0.2114 1.2314
O -1.0065 0.9770 0.2872
C 3.6209 -0.5418 0.3215

Frequencies (harmonic, cm-1): 22, 25, 31, 43, 59, 69, 71, 95, 100, 102, 129, 146, 153, 155, 170, 174, 184, 194, 203, 228, 244, 258, 283, 295, 304, 346, 373, 398, 401, 417, 452, 490, 522, 526, 570, 584, 613, 636, 671, 691, 698, 719, 731, 733, 743, 766, 773, 792, 825, 839, 862, 874, 889, 919, 942, 952, 965, 993, 1012, 1014, 1021, 1033, 1053, 1059, 1065, 1104, 1120, 1150, 1168, 1178, 1184, 1186, 1193, 1199, 1210, 1220, 1237, 1290, 1292, 1297, 1314, 1322, 1336, 1343, 1372, 1398, 1404, 1424, 1433, 1448, 1454, 1458, 1462, 1464, 1470, 1470, 1479, 1522, 1606, 1636, 1745, 1768, 2927, 2990, 3007, 3025, 3029, 3030, 3051, 3101, 3106, 3108, 3111, 3121, 3138, 3150, 3192, 3196, 3199, 3538
Zero-point energy: 8.684 eV
Entropy at 298.15 K (vibrations below 60 cm^-1 counted as 60): 699.0 J/(mol K)
Rotational constants (GHz): 0.281, 0.174, 0.126

C[Si](C)(CC=O)[C@H]1CN[C@@H](C(F)(F)F)[C@@H]1OC(=O)c1cncnc1, C14H18F3N3O3Si

42
C[Si](C)(CC=O)[C@H]1CN[C@@H](C(F)(F)F)[C@@H]1OC(=O)c1cncnc1
O 1.0026 0.7779 -2.3706
C -0.3297 -1.3496 -0.1333
C -0.3057 3.0985 -0.5656
C 1.8915 -3.2991 -0.7786
H -3.0246 -2.0157 -0.4077
H 3.5373 -0.6646 -0.9872
O 0.8408 1.6999 0.9745
H -3.1271 -0.0778 0.6703
H -0.7068 6.2348 -2.5451
C 1.9158 -0.0042 -2.2026
H 2.4824 0.5780 -0.2461
N -2.5346 -2.0978 0.4714
C -1.1724 -2.5865 0.2269
H -0.5630 -1.0744 -1.1675
H 1.9095 -0.6553 2.2486
H 2.3159 -0.5670 -3.0650
F -3.8529 -1.2382 2.8535
C -2.6178 -0.8473 2.5555
H 1.4224 -2.3478 2.4025
H -0.3944 -0.0846 1.6639
H -0.8080 -3.0598 1.1410
H -1.8541 2.3488 -1.8621
C -1.2323 3.1921 -1.5974
H 2.9580 -3.5237 -0.7334
C -0.9580 -0.2641 0.7510
C 0.4732 4.2212 -0.3146
C 2.0276 -1.6509 1.8198
C -0.0976 1.8721 0.2344
C -0.5883 5.3248 -1.9726
C 2.5109 -0.3096 -0.8778
H 3.0720 -1.9455 1.9305
H 1.5956 -3.3011 -1.8296
H 1.2181 4.2031 0.4698
F -2.4285 0.3558 3.1168
N 0.3380 5.3474 -1.0130
C -2.3877 -0.7754 1.0593
N -1.3828 4.3078 -2.3094
O -1.0860 0.9839 0.0534
H 1.3611 -4.1135 -0.2831
F -1.7681 -1.6985 3.1487
H -1.1773 -3.3396 -0.5575
Si 1.5250 -1.6546 0.0284

Frequencies (harmonic, cm-1): 15, 20, 31, 38, 58, 67, 72, 85, 91, 106, 128, 143, 152, 158, 174, 180, 187, 192, 208, 230, 247, 266, 275, 290, 303, 346, 383, 400, 404, 414, 445, 484, 514, 543, 562, 602, 622, 636, 677, 686, 699, 706, 731, 740, 751, 756, 766, 793, 802, 832, 854, 859, 879, 906, 942, 946, 965, 978, 1002, 1017, 1019, 1028, 1033, 1051, 1063, 1120, 1122, 1143, 1153, 1159, 1178, 1194, 1199, 1200, 1220, 1226, 1237, 1271, 1292, 1297, 1302, 1326, 1329, 1340, 1370, 1372, 1402, 1414, 1422, 1448, 1454, 1460, 1463, 1469, 1470, 1476, 1487, 1513, 1608, 1636, 1746, 1775, 2924, 3025, 3026, 3028, 3047, 3052, 3106, 3106, 3110, 3112, 3114, 3120, 3122, 3127, 3193, 3195, 3206, 3555
Zero-point energy: 8.680 eV
Entropy at 298.15 K (vibrations below 60 cm^-1 counted as 60): 699.8 J/(mol K)
Rotational constants (GHz): 0.283, 0.173, 0.128